Calculated reaction enthalpies from bond strengths (gas phase, 298.15 K, bond dissociation enthalpies in kcal/mol, from a machine-learned potential, ±0.7 kcal/mol)

O=C(CCc1ccccc1)Cc1ccccc1 + Cl (hydrogen chloride) → ClCc1ccccc1 (chloromethylbenzene) + O=CCCc1ccccc1
Broken: C-C in O=C(CCc1ccccc1)Cc1ccccc1 73.7, Cl-H in Cl (hydrogen chloride) 103.0
Formed: C-Cl in ClCc1ccccc1 (chloromethylbenzene) 71.6, C-H in O=CCCc1ccccc1 89.1
ΔH = 176.7 - 160.7 = 16.0 kcal/mol